# Calculated reaction enthalpies from bond strengths (isolated molecules, 298.15 K, bond dissociation enthalpies in kJ/mol, ±2 kJ/mol)

O=CC1CC(C(F)(F)F)OC1=O + F (hydrogen fluoride) -> O=C1OC(C(F)(F)F)CC1F + C=O (formaldehyde): ΔH 94.4 kJ/mol
  broken: C-C in O=CC1CC(C(F)(F)F)OC1=O 322.6, F-H in F (hydrogen fluoride) 570.3
  formed: C-F in O=C1OC(C(F)(F)F)CC1F 430.0, C-H in C=O (formaldehyde) 368.5